# Heats of reaction (computed, gas phase, 298.15 K, from a machine-learned potential, ±0.03 eV)

| reaction | type | ΔH (eV) |
| --- | --- | --- |
| CCC1CCCC1S(C)=O + water, O -> CCC1CCCC1SC + hydrogen peroxide, OO | reverse of the oxidation of the sulfur atom with hydrogen peroxide | 2.326 |
| O=S(CCl)COCOCc1ccncc1 + hydrogen chloride, Cl -> CS(=O)COCOCc1ccncc1 + chlorine, ClCl | reverse of the chlorination of a saturated carbon | 1.033 |
| CC(C)CC(O)CCl -> C=C(O)CC(C)C + hydrogen chloride, Cl | reverse of the addition of hydrogen chloride to the C=C bond | 0.438 |
| C#Cc1cccc(-c2ccc([N+](=O)[O-])cc2)c1 + ethane, CC -> CC#Cc1cccc(-c2ccc([N+](=O)[O-])cc2)c1 + methane, C | reverse of the exchange of groups with methane | -0.327 |
| O=C(O)C1CCC(Cl)C1O + hydrogen chloride, Cl -> O=C(O)C1CCCC1O + chlorine, ClCl | reverse of the chlorination of a saturated carbon | 1.289 |
| CC(=O)NCc1ccc(C)cc1 -> CC(=O)N=Cc1ccc(C)cc1 + hydrogen, [H][H] | reverse of the hydrogenation of the C=N bond | 1.248 |
| acetylene, C#C + CC1CC(C(=O)O)OC1=O -> C#CC1CC(C(=O)O)OC1=O + methane, C | reverse of the exchange of groups with methane | -0.117 |
| CC(=O)OCCCCC(N)=O -> CC(=O)OCCCCC#N + water, O | reverse of the addition of water to the C≡N bond | 0.797 |